Reaction thermochemistry, computed (isolated molecules, 298.15 K, ±0.7 kcal/mol):

reaction: reaction enthalpy (kcal/mol)
COc1ccc(CC(O)(O)c2ccccc2)cc1 + methane, C -> CC(O)(O)c1ccccc1 + COc1ccc(C)cc1: 4.5
OC=C(O)CC(F)F + water, O -> OCC(O)(O)CC(F)F: -14.9
O=[N+]([O-])c1ccc(C(F)(F)F)nn1 + nitric acid, O[N+](=O)[O-] -> O=[N+]([O-])c1cc(C(F)(F)F)nnc1[N+](=O)[O-] + water, O: -15.6
COC1CCN(F)C(=O)C1 + chlorine, ClCl -> COC1CC(=O)N(F)C(Cl)C1 + hydrogen chloride, Cl: -29.3
CCCCOP(=O)(OC)OC + water, O -> 1-butanol, CCCCO + COP(=O)(O)OC: 3.8
CSCCCCCCN + methane, C -> CCCCCCN + dimethyl sulfide, CSC: 3.4
CP(C)N1C(=O)CC(=O)NC1=O + chlorine, ClCl -> CP(C)N1C(=O)NC(=O)C(Cl)C1=O + hydrogen chloride, Cl: -22.1